Conformers, computed (gas phase, atoms numbered as in the SMILES, hydrogens last, ±0.004 eV)

CC(C)(C)CSSCCO

conformer: shape, relative energy (eV)
1: C1-C2-C5-S6 -62°; C2-C5-S6-S7 -180°; C5-S6-S7-C8 -94°; S6-S7-C8-C9 65°; S7-C8-C9-O10 57°, 0.000
2: C1-C2-C5-S6 61°; C2-C5-S6-S7 179°; C5-S6-S7-C8 -85°; S6-S7-C8-C9 -70°; S7-C8-C9-O10 -61°, 0.006
3: C1-C2-C5-S6 62°; C2-C5-S6-S7 -177°; C5-S6-S7-C8 79°; S6-S7-C8-C9 53°; S7-C8-C9-O10 -83°, 0.037
4: C1-C2-C5-S6 179°; C2-C5-S6-S7 -95°; C5-S6-S7-C8 -83°; S6-S7-C8-C9 -62°; S7-C8-C9-O10 82°, 0.043
5: C1-C2-C5-S6 178°; C2-C5-S6-S7 177°; C5-S6-S7-C8 -94°; S6-S7-C8-C9 58°; S7-C8-C9-O10 -82°, 0.064

Cc1cccc(C(C)(C)C)c1/C=C\c1ccccn1

1: C5-C6-C7-C8 125°; C6-C11-C12-C13 -103°; C12-C13-C14-C15 6°, 0.000
2: C5-C6-C7-C8 -110°; C6-C11-C12-C13 -100°; C12-C13-C14-C15 1°, 0.002

CC(=O)[C@]1(N)CS[C@H]1C=O

1: C1-C2-C4-N5 83°; C2-C4-N5-H14 54°; S7-C8-C9-O10 96°; hydrogen bond N5-H···O10 2.20 Å, 0.000
2: C1-C2-C4-N5 -82°; C2-C4-N5-H14 -179°; S7-C8-C9-O10 98°; hydrogen bond N5-H···O10 2.15 Å, 0.017
3: C1-C2-C4-N5 38°; C2-C4-N5-H14 75°; S7-C8-C9-O10 137°; hydrogen bond N5-H···O10 2.26 Å, 0.050
4: C1-C2-C4-N5 -19°; C2-C4-N5-H14 71°; S7-C8-C9-O10 141°, 0.062

19
CC(=O)[C@]1(N)CS[C@H]1C=O conformer 1, 0.000 eV
C -1.39 -1.70 1.24
C -0.14 -1.38 0.48
O 0.68 -2.23 0.19
C 0.14 0.09 0.13
N 0.74 0.65 1.32
C -1.12 0.83 -0.34
S -0.80 0.30 -2.07
C 0.85 0.15 -1.24
C 1.56 1.42 -1.57
O 1.61 2.40 -0.85
H -1.57 -0.95 2.01
H -2.24 -1.70 0.56
H -1.30 -2.69 1.69
H 1.55 0.10 1.60
H 1.06 1.59 1.12
H -2.07 0.51 0.06
H -1.01 1.91 -0.24
H 1.41 -0.73 -1.53
H 2.02 1.45 -2.57

19
CC(=O)[C@]1(N)CS[C@H]1C=O conformer 2, 0.017 eV
C 2.15 0.98 0.32
C 0.71 1.16 0.72
O 0.36 2.02 1.49
C -0.35 0.29 0.03
N -0.61 0.95 -1.23
C -1.49 -0.02 1.02
S -0.61 -1.54 1.56
C 0.11 -1.18 -0.10
C -0.67 -2.05 -1.05
O -1.61 -1.68 -1.71
H 2.23 0.82 -0.75
H 2.71 1.85 0.62
H 2.55 0.11 0.83
H -1.31 0.44 -1.76
H -0.93 1.90 -1.07
H -1.64 0.71 1.80
H -2.42 -0.28 0.52
H 1.18 -1.37 -0.19
H -0.34 -3.10 -1.06

19
CC(=O)[C@]1(N)CS[C@H]1C=O conformer 3, 0.050 eV
C 1.62 0.40 1.84
C 0.92 -0.54 0.89
O 1.18 -1.72 0.83
C -0.19 0.06 0.03
N 0.16 1.39 -0.40
C -1.54 0.11 0.80
S -2.47 -0.49 -0.66
C -0.72 -0.92 -1.05
C -0.31 -0.70 -2.47
O 0.74 -0.20 -2.79
H 2.28 1.06 1.28
H 2.20 -0.18 2.56
H 0.90 1.04 2.34
H 0.84 1.34 -1.14
H -0.66 1.84 -0.80
H -1.81 1.10 1.14
H -1.60 -0.61 1.61
H -0.51 -1.95 -0.77
H -1.03 -1.04 -3.23

19
CC(=O)[C@]1(N)CS[C@H]1C=O conformer 4, 0.062 eV
C -1.35 1.44 -1.31
C 0.02 1.22 -0.75
O 1.01 1.76 -1.20
C 0.19 0.21 0.39
N -1.07 -0.06 1.06
C 1.25 0.61 1.44
S 1.94 -1.09 1.50
C 1.01 -1.04 -0.08
C 0.25 -2.28 -0.44
O -0.85 -2.24 -0.95
H -1.29 2.13 -2.14
H -1.76 0.49 -1.65
H -2.01 1.82 -0.53
H -1.67 -0.61 0.46
H -0.89 -0.62 1.89
H 0.83 0.97 2.38
H 1.98 1.30 1.03
H 1.68 -0.78 -0.89
H 0.74 -3.24 -0.23

CC/C=C/[Si](C)(C)C

1: C1-C2-C3-C4 0°; C3-C4-Si5-C6 0°, 0.000
2: C1-C2-C3-C4 -119°; C3-C4-Si5-C6 -120°, 0.002

CC/C=C\[Si](C)(C)C

1: C1-C2-C3-C4 -114°; C3-C4-Si5-C6 -65°, 0.000
2: C1-C2-C3-C4 118°; C3-C4-Si5-C6 63°, 0.000
3: C1-C2-C3-C4 -115°; C3-C4-Si5-C6 118°, 0.040

CP(C)[C@H]1CC[C@H]1c1cccs1

1: C1-P2-C4-C5 179°; C6-C7-C8-C9 29°, 0.000
2: C1-P2-C4-C5 -179°; C6-C7-C8-C9 -154°, 0.019
3: C1-P2-C4-C5 -33°; C6-C7-C8-C9 -178°, 0.076
4: C1-P2-C4-C5 77°; C6-C7-C8-C9 -154°, 0.102
5: C1-P2-C4-C5 60°; C6-C7-C8-C9 159°, 0.108